Isomers (computed, gas phase, 298.15 K):

**C15H23N (±0.03 eV)**

{"isomer": "CN(C)C/C=C/c1cccc(C(C)(C)C)c1", "enthalpy_above_the_lowest_of_these_ev": 0.713}
{"isomer": "CN(C)c1cccc(/C=C/CC(C)(C)C)c1", "enthalpy_above_the_lowest_of_these_ev": 0.577}
{"isomer": "CC(C)(C)N1CC[C@H](Cc2ccccc2)C1", "enthalpy_above_the_lowest_of_these_ev": 0.118}
{"isomer": "CC(C)(C)[C@H]1CCN(Cc2ccccc2)C1", "enthalpy_above_the_lowest_of_these_ev": 0.092}
{"isomer": "CC(C)(C)N1CCC(c2ccccc2)CC1", "enthalpy_above_the_lowest_of_these_ev": 0.000}

**C7H9ClF3N (±0.01 eV)**

{"isomer": "C=C[C@H](CCl)N/C=C\\C(F)(F)F", "enthalpy_above_the_lowest_of_these_ev": 0.072}
{"isomer": "C=C[C@H](CCl)N/C=C/C(F)(F)F", "enthalpy_above_the_lowest_of_these_ev": 0.000}